## Vibrations, calculated (isolated molecules, harmonic)

### CC(C)(C)[C@H]1CC[C@H]2C[C@H]([N+](=O)[O-])[C@@H](CS(C)(=O)=O)O[C@H]21, C14H25NO5S

Harmonic vibrations (cm^-1): 26, 38, 45, 60, 68, 81, 96, 106, 162, 188, 191, 204, 215, 232, 238, 252, 273, 279, 288, 294, 305, 331, 345, 354, 368, 375, 412, 438, 455, 480, 499, 508, 540, 592, 629, 656, 673, 706, 724, 774, 786, 805, 840, 861, 887, 888, 890, 947, 948, 952, 963, 971, 980, 986, 999, 1007, 1025, 1028, 1037, 1054, 1060, 1079, 1104, 1133, 1146, 1168, 1182, 1185, 1213, 1236, 1247, 1255, 1260, 1285, 1287, 1303, 1307, 1308, 1321, 1323, 1344, 1353, 1358, 1362, 1370, 1377, 1389, 1395, 1401, 1402, 1405, 1414, 1426, 1430, 1438, 1453, 1462, 1486, 1493, 1493, 1497, 1501, 1511, 1515, 1518, 1528, 1608, 2991, 3006, 3019, 3023, 3026, 3032, 3037, 3051, 3059, 3064, 3072, 3074, 3096, 3098, 3100, 3101, 3103, 3105, 3109, 3122, 3136, 3143, 3155, 3170, 3187
Zero-point energy: 247.0 kcal/mol
Entropy at 298.15 K (vibrations below 60 cm^-1 counted as 60): 631.9 J/(mol K)
Rotational constants (GHz): 0.421, 0.220, 0.174

### CP(C)/C=N/C(=O)CCC#N, C7H11N2OP

Harmonic vibrations (cm^-1): 22, 46, 63, 98, 106, 145, 174, 186, 191, 233, 255, 262, 311, 365, 368, 459, 570, 597, 614, 684, 738, 768, 807, 837, 853, 902, 920, 932, 977, 986, 1016, 1067, 1200, 1235, 1263, 1318, 1332, 1356, 1367, 1373, 1462, 1463, 1466, 1472, 1478, 1482, 1630, 1764, 2296, 3025, 3036, 3039, 3066, 3075, 3118, 3129, 3130, 3131, 3132, 3143
Zero-point energy: 108.0 kcal/mol
Entropy at 298.15 K (vibrations below 60 cm^-1 counted as 60): 482.5 J/(mol K)
Rotational constants (GHz): 1.304, 0.662, 0.542

### CP(C)/C=N\C(=O)CCC#N, C7H11N2OP

Harmonic vibrations (cm^-1): 27, 46, 50, 83, 108, 122, 158, 184, 196, 212, 244, 264, 315, 364, 415, 475, 528, 605, 658, 687, 730, 734, 800, 837, 853, 884, 908, 945, 967, 980, 1046, 1068, 1145, 1196, 1304, 1318, 1319, 1333, 1358, 1410, 1464, 1467, 1469, 1478, 1479, 1484, 1660, 1758, 2299, 3032, 3036, 3059, 3065, 3084, 3104, 3122, 3123, 3132, 3133, 3149
Zero-point energy: 107.9 kcal/mol
Entropy at 298.15 K (vibrations below 60 cm^-1 counted as 60): 488.0 J/(mol K)
Rotational constants (GHz): 1.875, 0.418, 0.397

### CC(C)(C)[C@H](C[N@]1[C@@H](Cl)[C@H]1[Si](C)(C)C)n1cccn1, C14H26ClN3Si

Harmonic vibrations (cm^-1): 21, 31, 50, 61, 75, 85, 100, 118, 135, 139, 145, 152, 156, 170, 195, 206, 212, 226, 231, 250, 265, 287, 305, 314, 317, 334, 360, 394, 412, 451, 453, 526, 550, 615, 637, 664, 680, 682, 703, 707, 726, 753, 764, 768, 788, 804, 823, 846, 868, 871, 886, 896, 926, 932, 950, 956, 959, 965, 973, 1013, 1022, 1052, 1056, 1067, 1107, 1117, 1132, 1148, 1207, 1225, 1242, 1256, 1278, 1285, 1286, 1288, 1295, 1308, 1320, 1330, 1340, 1373, 1401, 1405, 1408, 1422, 1432, 1443, 1453, 1458, 1462, 1465, 1470, 1478, 1480, 1486, 1489, 1494, 1496, 1513, 1517, 1527, 1552, 3015, 3026, 3026, 3027, 3030, 3030, 3036, 3058, 3075, 3095, 3099, 3103, 3104, 3105, 3106, 3111, 3114, 3117, 3122, 3126, 3127, 3132, 3161, 3249, 3258, 3279
Zero-point energy: 240.4 kcal/mol
Entropy at 298.15 K (vibrations below 60 cm^-1 counted as 60): 662.5 J/(mol K)
Rotational constants (GHz): 0.453, 0.227, 0.173

### CC(C)(C)[C@H](C[N@]1[C@@H]([Si](C)(C)C)[C@H]1Cl)n1cccn1, C14H26ClN3Si

Harmonic vibrations (cm^-1): 18, 27, 42, 53, 61, 78, 84, 107, 123, 143, 151, 159, 164, 169, 182, 204, 216, 225, 236, 253, 265, 281, 304, 310, 317, 337, 358, 394, 411, 448, 462, 522, 544, 614, 634, 664, 680, 684, 704, 707, 734, 750, 761, 769, 788, 813, 847, 857, 868, 870, 881, 897, 912, 931, 944, 956, 958, 966, 972, 1010, 1023, 1056, 1061, 1068, 1114, 1121, 1128, 1152, 1206, 1225, 1240, 1255, 1275, 1287, 1287, 1288, 1294, 1309, 1321, 1330, 1337, 1370, 1401, 1404, 1407, 1419, 1432, 1443, 1453, 1461, 1462, 1466, 1472, 1478, 1485, 1487, 1492, 1496, 1501, 1513, 1517, 1527, 1553, 3010, 3025, 3026, 3027, 3029, 3033, 3034, 3057, 3061, 3098, 3099, 3102, 3106, 3107, 3108, 3109, 3114, 3114, 3116, 3117, 3135, 3135, 3175, 3250, 3262, 3283
Zero-point energy: 240.4 kcal/mol
Entropy at 298.15 K (vibrations below 60 cm^-1 counted as 60): 667.7 J/(mol K)
Rotational constants (GHz): 0.491, 0.199, 0.161